# Computed enthalpies of homolysis of CC(C)C(N)C(=O)OCC#N (isolated molecules, 298.15 K, some bonds left out, ±2 kJ/mol)

bond	radicals formed	enthalpy of homolysis (kJ/mol)
C-H	CC(C)[C](N)C(=O)OCC#N + hydrogen atom, [H]	330.3
C-N	CC(C)[CH]C(=O)OCC#N + amino radical, [NH2]	335.9
C-C	methyl radical, [CH3] + C[CH]C(N)C(=O)OCC#N	372.8
C-C	CC(C)[CH]N + N#CCO[C]=O	373.6
C-H	CC(C)C(N)C(=O)O[CH]C#N + hydrogen atom, [H]	379.3
C-H	C[C](C)C(N)C(=O)OCC#N + hydrogen atom, [H]	405.4
C-O	CC(C)C(N)[C]=O + N#CC[O]	418.2
N-H	CC(C)C([NH])C(=O)OCC#N + hydrogen atom, [H]	423.9
C-H	[CH2]C(C)C(N)C(=O)OCC#N + hydrogen atom, [H]	426.0
C-C	[CH2]OC(=O)C(N)C(C)C + [C]#N	479.4